Conformers, calculated (isolated molecules, atoms numbered as in the SMILES, hydrogens last, ±0.004 eV)

C#CCC(=O)O[C@@H](C=C)B(O)O

| conformer | shape | ΔE (eV) |
| --- | --- | --- |
| 1 | C2-C3-C4-O5 111°; C3-C4-O6-C7 170°; C4-O6-C7-C8 165°; O6-C7-C8-C9 6°; O6-C7-B10-O11 168° | 0.000 |
| 2 | C2-C3-C4-O5 107°; C3-C4-O6-C7 170°; C4-O6-C7-C8 167°; O6-C7-C8-C9 -133°; O6-C7-B10-O11 166° | 0.040 |
| 3 | C2-C3-C4-O5 137°; C3-C4-O6-C7 178°; C4-O6-C7-C8 89°; O6-C7-C8-C9 -130°; O6-C7-B10-O11 13° | 0.073 |
| 4 | C2-C3-C4-O5 -120°; C3-C4-O6-C7 -176°; C4-O6-C7-C8 174°; O6-C7-C8-C9 5°; O6-C7-B10-O11 154° | 0.082 |
| 5 | C2-C3-C4-O5 105°; C3-C4-O6-C7 -177°; C4-O6-C7-C8 161°; O6-C7-C8-C9 -142°; O6-C7-B10-O11 -130°; hydrogen bond O12-H···O5 1.95 Å | 0.127 |

C#CCC(=O)OCC=C

| conformer | shape | ΔE (eV) |
| --- | --- | --- |
| 1 | C2-C3-C4-O5 9°; C3-C4-O6-C7 -179°; C4-O6-C7-C8 80°; O6-C7-C8-C9 117° | 0.000 |
| 2 | C2-C3-C4-O5 0°; C3-C4-O6-C7 -180°; C4-O6-C7-C8 -178°; O6-C7-C8-C9 -123° | 0.007 |
| 3 | C2-C3-C4-O5 125°; C3-C4-O6-C7 -180°; C4-O6-C7-C8 -178°; O6-C7-C8-C9 2° | 0.008 |
| 4 | C2-C3-C4-O5 0°; C3-C4-O6-C7 -180°; C4-O6-C7-C8 -180°; O6-C7-C8-C9 0° | 0.010 |
| 5 | C2-C3-C4-O5 -147°; C3-C4-O6-C7 179°; C4-O6-C7-C8 176°; O6-C7-C8-C9 126° | 0.014 |

C#CC[C@@H](C=C)OC(=O)CC

| conformer | shape | ΔE (eV) |
| --- | --- | --- |
| 1 | C2-C3-C4-C5 63°; C3-C4-C5-C6 123°; C3-C4-O7-C8 82°; C4-O7-C8-O9 -1°; O7-C8-C10-C11 180° | 0.000 |
| 2 | C2-C3-C4-C5 -60°; C3-C4-C5-C6 -115°; C3-C4-O7-C8 78°; C4-O7-C8-O9 0°; O7-C8-C10-C11 180° | 0.007 |
| 3 | C2-C3-C4-C5 66°; C3-C4-C5-C6 -115°; C3-C4-O7-C8 83°; C4-O7-C8-O9 -1°; O7-C8-C10-C11 179° | 0.018 |
| 4 | C2-C3-C4-C5 -62°; C3-C4-C5-C6 121°; C3-C4-O7-C8 78°; C4-O7-C8-O9 0°; O7-C8-C10-C11 -180° | 0.025 |
| 5 | C2-C3-C4-C5 -59°; C3-C4-C5-C6 -117°; C3-C4-O7-C8 77°; C4-O7-C8-O9 3°; O7-C8-C10-C11 81° | 0.028 |